# Geometry, computed (isolated molecules, Å, at the energy minimum)

## CC(C)(C)[C@H]1CCNCC[C@@H]1CN, C11H24N2

Rotational constants (GHz): 0.999, 0.628, 0.474

37
CC(C)(C)[C@H]1CCNCC[C@@H]1CN
C -0.470 -2.571 -1.026
C 0.681 -1.731 -0.464
C 1.520 -2.655 0.422
C 1.558 -1.240 -1.617
C 0.100 -0.550 0.366
C 1.163 0.131 1.234
C 0.680 1.301 2.102
N 0.704 2.623 1.496
C -0.222 2.810 0.391
C -0.153 1.806 -0.762
C -0.745 0.411 -0.513
C -2.176 0.479 0.018
N -3.039 1.257 -0.868
H -1.134 -1.995 -1.669
H -0.075 -3.400 -1.616
H -1.066 -2.992 -0.214
H 1.780 -3.560 -0.129
H 0.965 -2.953 1.314
H 2.450 -2.185 0.739
H 0.998 -0.629 -2.325
H 2.403 -0.654 -1.255
H 1.960 -2.094 -2.164
H -0.596 -1.018 1.076
H 2.003 0.481 0.625
H 1.572 -0.621 1.909
H 1.307 1.352 2.993
H -0.338 1.112 2.453
H 1.645 2.819 1.177
H -1.232 2.824 0.811
H -0.045 3.810 -0.007
H -0.693 2.237 -1.610
H 0.886 1.710 -1.091
H -0.838 -0.032 -1.505
H -2.171 0.842 1.054
H -2.569 -0.538 0.048
H -2.811 2.242 -0.816
H -4.004 1.174 -0.576

## C=Cc1cncc(O)c1, C7H7NO

Rotational constants (GHz): 3.028, 1.297, 0.908

16
C=Cc1cncc(O)c1
C 1.809 -2.217 -0.118
C 0.655 -1.870 0.457
C -0.040 -0.588 0.299
C -1.252 -0.389 0.966
N -1.969 0.732 0.895
C -1.493 1.720 0.141
C -0.294 1.625 -0.564
O 0.186 2.641 -1.332
C 0.444 0.457 -0.486
H 2.350 -1.553 -0.777
H 2.242 -3.190 0.062
H 0.160 -2.582 1.107
H -1.658 -1.178 1.586
H -2.086 2.627 0.090
H -0.426 3.380 -1.295
H 1.373 0.384 -1.032

## C#C/C=C/[C@H](C=O)COC, C8H10O2

Rotational constants (GHz): 1.527, 0.754, 0.532

20
C#C/C=C/[C@H](C=O)COC
C -2.070 1.816 -3.497
C -1.836 1.091 -2.560
C -1.577 0.213 -1.469
C -0.852 0.563 -0.399
C -0.600 -0.343 0.768
C -1.447 0.127 1.934
O -1.001 0.494 2.993
C 0.865 -0.401 1.149
O 1.568 -0.962 0.067
C 2.950 -1.036 0.337
H -2.269 2.460 -4.316
H -1.989 -0.787 -1.536
H -0.433 1.561 -0.343
H -0.949 -1.348 0.508
H -2.534 0.127 1.744
H 0.995 -1.003 2.054
H 1.235 0.607 1.372
H 3.149 -1.671 1.206
H 3.427 -1.466 -0.539
H 3.368 -0.043 0.526